# Calculated conformers (isolated molecules, atoms numbered as in the SMILES, hydrogens last, ±0.1 kcal/mol)

## CC#CCN(C)C(=O)CS

conformer: shape | ΔE (kcal/mol)
1: C3-C4-N5-C6 85°; C4-N5-C7-O8 174°; N5-C7-C9-S10 -79°; C7-C9-S10-H21 -53° | 0.00
2: C3-C4-N5-C6 -65°; C4-N5-C7-O8 8°; N5-C7-C9-S10 81°; C7-C9-S10-H21 56° | 0.45
3: C3-C4-N5-C6 60°; C4-N5-C7-O8 -6°; N5-C7-C9-S10 83°; C7-C9-S10-H21 54° | 0.49
4: C3-C4-N5-C6 61°; C4-N5-C7-O8 -5°; N5-C7-C9-S10 82°; C7-C9-S10-H21 55° | 0.49
5: C3-C4-N5-C6 -81°; C4-N5-C7-O8 -169°; N5-C7-C9-S10 -176°; C7-C9-S10-H21 -8° | 0.81

## CC#CCN(C)C(=O)Cc1ccc(C)cc1

1: C3-C4-N5-C6 -71°; C4-N5-C7-O8 -167°; N5-C7-C9-C10 -78°; C7-C9-C10-C11 132° | 0.00
2: C3-C4-N5-C6 -82°; C4-N5-C7-O8 -173°; N5-C7-C9-C10 74°; C7-C9-C10-C11 -137° | 0.28
3: C3-C4-N5-C6 81°; C4-N5-C7-O8 173°; N5-C7-C9-C10 -72°; C7-C9-C10-C11 -39° | 0.31
4: C3-C4-N5-C6 67°; C4-N5-C7-O8 -12°; N5-C7-C9-C10 -74°; C7-C9-C10-C11 140° | 0.39
5: C3-C4-N5-C6 66°; C4-N5-C7-O8 -10°; N5-C7-C9-C10 -73°; C7-C9-C10-C11 141° | 0.42